**Vibrations (computed, gas phase, harmonic)**

**C#CC/C=C/[C@H]1C[C@@H]1OC(F)(F)F, C9H9F3O**

Frequencies (harmonic, cm-1): 25, 35, 47, 93, 113, 131, 190, 208, 283, 320, 327, 342, 390, 445, 482, 527, 602, 637, 648, 656, 668, 692, 776, 820, 855, 886, 924, 963, 967, 993, 998, 1052, 1073, 1102, 1119, 1132, 1189, 1203, 1236, 1242, 1270, 1295, 1306, 1338, 1357, 1371, 1434, 1474, 1502, 1726, 2181, 3033, 3064, 3157, 3160, 3162, 3173, 3190, 3254, 3464
Zero-point energy: 4.420 eV
Entropy at 298.15 K (vibrations below 60 cm^-1 counted as 60): 475.3 J/(mol K)
Rotational constants (GHz): 1.506, 0.349, 0.305

**C#CC/C=C\[C@H]1C[C@@H]1OC(F)(F)F, C9H9F3O**

Frequencies (harmonic, cm-1): 13, 20, 30, 78, 117, 135, 193, 231, 299, 318, 324, 382, 424, 448, 492, 536, 586, 609, 640, 646, 654, 690, 742, 827, 846, 906, 928, 947, 956, 991, 1004, 1046, 1062, 1091, 1113, 1165, 1184, 1202, 1227, 1248, 1274, 1291, 1304, 1321, 1338, 1415, 1460, 1476, 1501, 1717, 2177, 3044, 3104, 3141, 3155, 3177, 3188, 3206, 3253, 3464
Zero-point energy: 4.424 eV
Entropy at 298.15 K (vibrations below 60 cm^-1 counted as 60): 474.0 J/(mol K)
Rotational constants (GHz): 1.466, 0.362, 0.326